## Calculated enthalpies of isomers (isolated molecules, 298.15 K)

### C8H12O3S (±0.02 eV)

isomer: ΔH relative to the lowest isomer listed (eV)
- C=CCCSC(=O)CCC(=O)O: 0.000
- CC(=O)CCSC(=O)CC(C)=O: 0.054
- O=C(O)CCSC(=O)CC1CC1: 0.289
- C=C(C)CC(=O)SCOC(C)=O: 0.340
- CSCC(=O)/C=C(\O)CC(C)=O: 0.368
- C=CCCC(=O)OC(=O)CSC: 0.497
- COC(=O)CC(=O)/C=C/CSC: 0.756
- CSCC(=O)OC(=O)CC1CC1: 0.784
- C=C(C)CC(=O)/C=C(\O)[S@@](C)=O: 1.710
- C=CCCC(=O)/C=C(\O)[S@@](C)=O: 1.842
- C[S@@](=O)/C(O)=C/C(=O)CC1CC1: 2.122
- C#CC[C@@H](C)OC(=O)C[S@](C)=O: 2.338

### C4H9NO (±0.007 eV)

- CC(C)/C=N/O: 0.000
- CC(C)/C=N\O: 0.040